**Conformers of C[S@@](=O)CSCC(=O)O, calculated (gas phase, atoms numbered as in the SMILES, hydrogens last, ±0.1 kcal/mol)**

conformer  shape                                                                                                                     ΔE (kcal/mol)
1          C1-S2-C4-S5 -174°; S2-C4-S5-C6 71°; C4-S5-C6-C7 48°; S5-C6-C7-O8 88°; C6-C7-O9-H17 3°; hydrogen bond O9-H···O3 1.71 Å     0.00
2          C1-S2-C4-S5 -56°; S2-C4-S5-C6 -68°; C4-S5-C6-C7 -48°; S5-C6-C7-O8 -88°; C6-C7-O9-H17 -3°; hydrogen bond O9-H···O3 1.74 Å  0.15
3          C1-S2-C4-S5 -62°; S2-C4-S5-C6 -76°; C4-S5-C6-C7 -69°; S5-C6-C7-O8 22°; C6-C7-O9-H17 -177°                                 1.53
4          C1-S2-C4-S5 -52°; S2-C4-S5-C6 -63°; C4-S5-C6-C7 93°; S5-C6-C7-O8 18°; C6-C7-O9-H17 180°                                   2.13

17
C[S@@](=O)CSCC(=O)O conformer 1, 0.00 kcal/mol
C -0.773 0.917 2.381
S 0.076 1.455 0.896
O 1.354 0.675 0.853
C -1.048 0.654 -0.276
S -0.466 0.780 -1.967
C 0.961 -0.347 -1.991
C 0.641 -1.696 -1.374
O 0.186 -2.610 -2.005
O 0.881 -1.797 -0.061
H -0.194 1.280 3.226
H -0.813 -0.170 2.389
H -1.771 1.351 2.399
H -1.992 1.199 -0.238
H -1.206 -0.380 0.031
H 1.154 -0.499 -3.050
H 1.813 0.127 -1.513
H 1.198 -0.940 0.303

17
C[S@@](=O)CSCC(=O)O conformer 2, 0.15 kcal/mol
C -2.460 0.883 0.100
S -0.824 1.554 -0.138
O -0.100 1.335 1.155
C -0.181 0.304 -1.293
S -0.232 -1.410 -0.766
C 0.970 -1.473 0.597
C 2.289 -0.814 0.236
O 3.185 -1.404 -0.302
O 2.384 0.485 0.541
H -2.922 1.481 0.880
H -2.377 -0.159 0.401
H -3.018 0.984 -0.830
H 0.835 0.624 -1.522
H -0.780 0.370 -2.203
H 0.534 -1.043 1.493
H 1.153 -2.536 0.732
H 1.542 0.818 0.919

17
C[S@@](=O)CSCC(=O)O conformer 3, 1.53 kcal/mol
C 0.169 -0.716 2.880
S -0.644 -1.342 1.412
O -1.716 -0.371 1.080
C 0.721 -1.060 0.243
S 1.225 0.648 0.026
C -0.112 1.276 -1.001
C -0.135 0.725 -2.403
O 0.370 -0.299 -2.780
O -0.854 1.527 -3.211
H -0.575 -0.742 3.672
H 0.495 0.305 2.692
H 1.007 -1.364 3.132
H 1.582 -1.619 0.609
H 0.408 -1.478 -0.711
H 0.005 2.357 -1.039
H -1.069 1.058 -0.526
H -0.877 1.095 -4.075

17
C[S@@](=O)CSCC(=O)O conformer 4, 2.13 kcal/mol
C 2.081 -0.412 -0.799
S 1.001 -1.604 -0.015
O 0.575 -1.025 1.285
C -0.428 -1.447 -1.128
S -1.085 0.194 -1.436
C -1.640 0.678 0.205
C -0.626 1.461 1.007
O 0.340 2.029 0.575
O -1.001 1.512 2.295
H 2.996 -0.410 -0.212
H 2.291 -0.739 -1.817
H 1.607 0.567 -0.779
H -0.143 -1.860 -2.096
H -1.184 -2.092 -0.680
H -2.508 1.322 0.061
H -1.957 -0.190 0.777
H -0.320 2.015 2.758